## Electron affinities of radicals, computed (isolated molecules, 298.15 K, ±0.7 kcal/mol)

{"radical": "[NH]NCC(=O)N(B(O)O)c1nc(C=O)c(C(=O)O)o1", "anion": "[NH-]NCC(=O)N(B(O)O)c1nc(C=O)c(C(=O)O)o1", "electron_affinity_kcal_per_mol": 40.3}
{"radical": "N[N]CC(=O)N(B(O)O)c1nc(C=O)c(C(=O)O)o1", "anion": "N[N-]CC(=O)N(B(O)O)c1nc(C=O)c(C(=O)O)o1", "electron_affinity_kcal_per_mol": 40.1}
{"radical": "NN[CH]C(=O)N(B(O)O)c1nc(C=O)c(C(=O)O)o1", "anion": "NN[CH-]C(=O)N(B(O)O)c1nc(C=O)c(C(=O)O)o1", "electron_affinity_kcal_per_mol": 55.3}
{"radical": "NNCC(=O)N(B([O])O)c1nc(C=O)c(C(=O)O)o1", "anion": "NNCC(=O)N(B([O-])O)c1nc(C=O)c(C(=O)O)o1", "electron_affinity_kcal_per_mol": 92.0}
{"radical": "NNCC(=O)N(B(O)O)c1nc(C=O)c(C([O])=O)o1", "anion": "NNCC(=O)N(B(O)O)c1nc(C=O)c(C(=O)[O-])o1", "electron_affinity_kcal_per_mol": 112.5}
{"radical": "[NH]NCC(=O)c1cncs1", "anion": "[NH-]NCC(=O)c1cncs1", "electron_affinity_kcal_per_mol": 22.2}
{"radical": "N[N]CC(=O)c1cncs1", "anion": "N[N-]CC(=O)c1cncs1", "electron_affinity_kcal_per_mol": 29.5}
{"radical": "NN[CH]C(=O)c1cncs1", "anion": "NN[CH-]C(=O)c1cncs1", "electron_affinity_kcal_per_mol": 42.6}
{"radical": "[NH]S(=O)(=O)C1(CNN)C(F)C1(Cl)C(F)(F)F", "anion": "[NH-]S(=O)(=O)C1(CNN)C(F)C1(Cl)C(F)(F)F", "electron_affinity_kcal_per_mol": 91.3}